A molecule relaxed and distorted, calculated positions (Å). Atoms in the order of the SMILES, hydrogens last

CCC(=O)/C=C/[C@@H](N)O

6.566 eV higher:
C1: at (-2.268, 0.717, -2.827)
C2: at (-1.522, 0.998, -1.741)
C3: at (-0.960, -0.189, -0.963)
O4: at (-1.094, -1.196, -1.257)
C5: at (-0.019, 0.143, 0.422)
C6: at (0.602, -0.714, 0.946)
C7: at (1.516, -0.681, 2.245)
N8: at (2.808, -0.932, 2.018)
O9: at (1.419, 0.844, 2.738)
H10: at (-3.009, 0.107, -2.626)
H11: at (-2.715, 1.539, -3.174)
H12: at (-1.737, 0.203, -3.553)
H13: at (-0.583, 1.704, -1.872)
H14: at (-1.956, 1.490, -1.062)
H15: at (0.164, 1.016, 0.667)
H16: at (0.344, -1.720, 0.523)
H17: at (0.772, -1.284, 3.024)
H18: at (3.066, -0.609, 1.072)
H19: at (2.855, -1.892, 2.225)
H20: at (2.121, 0.923, 3.253)

Relaxed:
C1: at (-2.280, 0.673, -2.822)
C2: at (-1.476, 1.042, -1.593)
C3: at (-0.819, -0.142, -0.923)
O4: at (-0.927, -1.271, -1.357)
C5: at (-0.032, 0.164, 0.303)
C6: at (0.561, -0.812, 0.992)
C7: at (1.407, -0.615, 2.211)
N8: at (2.789, -1.028, 2.028)
O9: at (1.379, 0.745, 2.569)
H10: at (-3.073, -0.027, -2.568)
H11: at (-2.728, 1.558, -3.268)
H12: at (-1.649, 0.192, -3.566)
H13: at (-0.683, 1.758, -1.831)
H14: at (-2.094, 1.539, -0.841)
H15: at (0.043, 1.192, 0.629)
H16: at (0.456, -1.833, 0.642)
H17: at (1.003, -1.232, 3.022)
H18: at (3.123, -0.745, 1.115)
H19: at (2.881, -2.032, 2.096)
H20: at (2.124, 0.872, 3.161)